Geometry, computed (isolated molecules, Å, at the energy minimum):

46
C14H23N3O4S2
H 2.629 1.409 0.031
H 2.755 -1.230 0.243
H 1.586 2.045 -1.243
C -2.187 3.833 -0.790
N -0.480 2.830 -1.907
C 2.801 -2.494 1.849
H 0.454 -1.412 1.987
H 1.780 -0.040 3.342
C 1.750 0.280 2.302
H 3.349 -1.877 2.570
H -2.139 -4.397 -2.419
H 2.077 -3.093 2.401
C 0.396 -2.190 -1.606
C 1.755 2.026 -0.173
H -2.831 4.139 0.014
O -1.495 -1.948 0.593
C 0.545 1.508 0.603
H 0.662 -2.685 -0.678
H 3.505 -3.171 1.370
H -1.266 2.348 1.166
C 0.886 1.507 2.100
O -1.254 3.608 -2.786
C -2.247 4.173 -2.094
H -2.698 1.173 -0.415
H -2.919 4.796 -2.657
H 1.379 2.439 2.371
N 2.097 -1.735 0.824
C 0.283 -0.037 0.308
C -1.037 2.981 -0.727
H 2.779 0.472 1.990
H -0.415 -4.720 -2.080
H -2.116 -0.096 -1.551
S -1.449 -0.511 0.687
C 1.141 -0.806 1.392
N -0.583 2.403 0.429
C -1.271 -4.088 -1.844
H 1.133 -2.500 -2.353
H -1.475 -4.189 -0.778
H 1.957 3.042 0.164
O -1.712 -1.919 -2.727
H -3.438 -0.453 -0.409
C -0.959 -2.643 -2.117
O -1.814 0.096 1.943
S 0.642 -0.408 -1.435
C -2.523 0.116 -0.567
H -0.032 1.415 2.679
SMILES: CN[C@H]1CC[C@](C)(Nc2ccon2)[C@]1(SCC(C)=O)S(C)(=O)=O

46
C14H23N3O4S2
N 3.551 1.266 1.411
H -0.884 1.054 1.734
O -0.196 -2.909 0.411
H -2.707 1.019 3.307
O 4.538 2.241 1.644
C 2.517 1.923 0.932
C 4.050 3.433 1.285
C -0.425 -0.271 0.155
H 0.381 0.368 -2.598
C -2.478 -2.202 -0.622
H 3.112 -0.493 -0.193
H -1.591 -1.104 -5.369
N -2.419 -0.393 1.723
H -0.048 -0.260 3.488
H -2.470 -0.664 3.798
S -0.737 -1.952 -0.511
H -2.886 -2.283 0.377
C 2.786 3.325 0.827
H -2.546 -3.138 -1.175
C 1.284 -0.790 1.829
C -1.022 -0.025 1.569
C -0.853 -0.675 -4.699
C -0.085 -0.763 2.524
H -0.460 -1.774 2.677
S -1.231 0.973 -0.903
H -0.291 0.110 -5.208
H 2.057 -0.276 2.392
H 2.133 4.102 0.476
H -0.634 1.739 -3.029
C -0.639 0.737 -2.591
N 1.313 1.344 0.620
H -0.146 -1.441 -4.382
O -2.693 -0.323 -3.220
H -2.926 -1.396 -1.198
H 2.013 -0.176 -1.535
C -2.921 -0.024 3.043
H 0.754 1.898 -0.013
H -2.959 0.111 1.027
C 2.106 -0.669 -0.569
C -1.527 -0.132 -3.472
H 1.970 -1.737 -0.707
H 4.714 4.270 1.412
H -3.997 -0.178 3.070
C 1.125 -0.102 0.454
H 1.608 -1.815 1.673
O -0.241 -1.949 -1.865
SMILES: CN[C@H]1CC[C@](C)(Nc2ccon2)[C@@]1(SCC(C)=O)S(C)(=O)=O

46
C14H23N3O4S2
O 0.541 4.125 1.368
C 1.596 0.043 0.088
N 1.591 1.365 -0.522
H 1.507 -2.286 -2.029
H -2.481 2.967 0.232
C -1.534 0.809 1.816
S -0.735 -0.189 -1.385
H -0.795 1.577 1.599
C 0.208 -0.773 0.066
H 3.112 0.613 1.470
O -1.243 1.117 -1.047
O -3.630 0.229 0.803
H -4.193 2.703 0.660
H 0.749 -4.796 0.602
H -0.599 -5.276 -0.447
C 0.718 -2.237 -0.042
C -3.165 2.564 0.980
H -1.059 -3.132 0.268
H 1.497 0.665 2.179
O 0.135 -0.290 -2.532
H 0.918 -4.740 -1.159
H 0.874 3.788 -1.856
C 0.225 -4.575 -0.337
H 1.449 1.324 -1.519
C 2.145 0.112 1.508
H -2.981 3.096 1.914
H 3.502 -0.908 -0.292
H 2.707 -0.336 -1.746
H 1.123 -2.451 0.961
N -0.296 -3.214 -0.395
H -2.727 -1.240 -0.725
H -1.802 -2.207 -1.943
C 1.888 -2.197 -1.013
C -2.135 -1.223 -1.638
C 0.837 3.697 -0.786
C 1.135 2.545 0.008
H -1.713 0.846 2.895
N 0.966 2.785 1.290
H 2.578 -3.017 -0.828
H -2.679 -0.705 -2.426
C 2.538 -0.830 -0.793
C 0.481 4.622 0.126
H 2.288 -0.892 1.903
H 0.166 5.648 0.045
C -2.863 1.101 1.139
S -0.848 -0.828 1.541
SMILES: CN[C@H]1CC[C@@](C)(Nc2ccon2)[C@@]1(SCC(C)=O)S(C)(=O)=O

22
C7H11BrO2S
C 0.132 0.746 -1.139
H 3.561 -0.134 2.107
S -0.940 0.375 -2.513
H 4.220 0.989 0.883
H -1.840 -2.039 -1.068
H 0.577 -1.239 -0.622
C 3.343 0.705 1.452
H 2.982 1.540 2.047
Br -0.330 2.456 -0.259
H -1.044 -1.507 1.232
O 2.357 0.336 0.481
H -1.555 0.153 1.049
H -3.152 -0.365 -2.346
C 1.178 -0.038 1.001
O 0.965 -0.121 2.182
C 0.180 -0.367 -0.092
H -3.135 -1.382 -0.075
C -2.434 -0.048 -1.591
C -1.180 -0.713 0.501
H -2.814 0.860 -1.120
C -2.188 -1.137 -0.560
H 1.119 0.930 -1.550
SMILES: COC(=O)[C@H]1CCCS[C@H]1Br

22
C7H11BrO2S
C 0.256 1.567 -0.627
C 2.026 -0.040 -1.463
H -0.580 -1.776 2.966
H 2.364 1.939 -0.733
Br -1.043 -0.236 -3.142
C -0.767 0.028 1.079
H -1.772 0.864 -0.562
H -1.995 -0.754 3.269
S 1.014 -1.506 -1.153
C -0.771 0.465 -0.378
O -1.530 -1.058 1.268
H 1.908 0.785 0.515
C -0.596 -0.751 -1.288
H -1.320 -1.521 -1.052
H -2.215 -2.399 2.607
O -0.196 0.601 1.971
C 1.704 1.098 -0.509
H 0.076 2.369 0.087
H 1.880 0.256 -2.503
C -1.579 -1.522 2.623
H 0.082 1.968 -1.626
H 3.055 -0.378 -1.347
SMILES: COC(=O)[C@H]1CCCS[C@@H]1Br

21
C7H10O4
C -0.303 -0.737 1.163
C 1.040 -1.402 0.984
O 1.647 -1.469 -0.054
O -1.959 3.311 -0.903
H -0.263 1.408 -2.608
H -1.898 0.745 -2.582
H -0.515 -0.335 -0.984
C -0.664 0.113 -0.009
H 2.909 -3.012 3.038
H 3.501 -1.940 1.737
C -1.140 1.357 0.099
H 2.650 -3.437 1.322
C -1.506 2.190 -1.057
C 2.717 -2.628 2.044
H -2.019 3.379 -2.890
H -0.306 -0.170 2.092
H -1.282 1.826 1.065
O -1.722 2.618 -3.407
O 1.463 -1.939 2.135
C -1.317 1.665 -2.468
H -1.033 -1.543 1.285
SMILES: COC(=O)C/C=C/C(=O)CO